Reaction enthalpies from bond strengths (calculated, isolated molecules, 298.15 K, bond dissociation enthalpies in kJ/mol, ±2 kJ/mol):

C=CC1CC(=O)N(C)C1 + F (hydrogen fluoride) -> CF (fluoromethane) + C=CC1CNC(=O)C1: ΔH 50 kJ/mol
  broken: C-N in C=CC1CC(=O)N(C)C1 393, F-H in F (hydrogen fluoride) 570
  formed: C-F in CF (fluoromethane) 461, N-H in C=CC1CNC(=O)C1 452